## Computed isomers (isolated molecules, 298.15 K)

### C12H9NO4 (±0.3 kcal/mol)

isomer	enthalpy above the lowest of these (kcal/mol)
N#Cc1ccc(COC(=O)/C=C/C(=O)O)cc1	0.0
N#Cc1ccc(COC(=O)/C=C\C(=O)O)cc1	3.3

### C12H9NO2 (±0.7 kcal/mol)

isomer	enthalpy above the lowest of these (kcal/mol)
O=C(O)c1ccnc(-c2ccccc2)c1	0.0
C=Cc1ccc2ccc(C(=O)O)nc2c1	5.2
C#Cc1cccc2cc(OC(C)=O)[nH]c12	43.0

### C11H17N (±0.5 kcal/mol)

isomer	enthalpy above the lowest of these (kcal/mol)
CC(C)CCc1ccc(N)cc1	0.0
CCC[C@H](N)Cc1ccccc1	4.3
CC[C@H](N)CCc1ccccc1	4.8
CC(C)CCCc1ccncc1	6.5
NCCCCCc1ccccc1	8.4
CN(C)CCCc1ccccc1	17.4
C=C[C@H](N/C=C/C(=C)C)C(=C)C	56.9
C=CC/C=C\N[C@H](C=C)C(=C)C	64.4
C=C[C@H](N/C=C\C#CC)C(C)C	65.8
C=C/C=C/N[C@H](C=C)C1CCC1	65.8
C#CC[C@H](C=C)N/C=C\C(C)C	75.8
C#CC/C=C\N[C@H](C=C)C(C)C	76.1

### C9H18O2 (±0.2 kcal/mol)

isomer	enthalpy above the lowest of these (kcal/mol)
CC[C@H]1CC[C@H](OC)[C@@H](O)C1	0.0
CC[C@H]1CC[C@@H](OC)[C@@H](O)C1	0.7
CC[C@H]1CC[C@H](OC)[C@H](O)C1	0.8
CC[C@H]1CC[C@@H](OC)[C@H](O)C1	2.9

### C6H10FNO2 (±0.2 kcal/mol)

isomer	enthalpy above the lowest of these (kcal/mol)
CN(C)[C@H]1C[C@H](F)OC1=O	0.0
CN(C)[C@H]1C[C@@H](F)OC1=O	2.1

### C7H8N4O5S (±0.3 kcal/mol)

isomer	enthalpy above the lowest of these (kcal/mol)
NS(=O)(=O)c1nccc(N/C=N\O)c1C(=O)O	0.0
NS(=O)(=O)c1nccc(N/C=N/O)c1C(=O)O	1.8